Computed reaction thermochemistry (gas phase, 298.15 K, from a machine-learned potential, ±2 kJ/mol)

{"reaction": "C#Cc1nc(O)cs1 + nitric acid (O[N+](=O)[O-]) → C#Cc1nc(O)c([N+](=O)[O-])s1 + water (O)", "delta_h_kj_per_mol": -114}
{"reaction": "C#Cc1nc(O)cs1 + hydrogen ([H][H]) → C=Cc1nc(O)cs1", "delta_h_kj_per_mol": -187}
{"reaction": "C#Cc1nc(O)cs1 + chlorine (ClCl) → C#Cc1nc(O)c(Cl)s1 + hydrogen chloride (Cl)", "delta_h_kj_per_mol": -97}
{"reaction": "C#Cc1nc(O)cs1 + methane (C) → acetylene (C#C) + Cc1nc(O)cs1", "delta_h_kj_per_mol": 17}
{"reaction": "C#Cc1nc(OC)cs1 + chlorine (ClCl) → C#Cc1nc(OCCl)cs1 + hydrogen chloride (Cl)", "delta_h_kj_per_mol": -125}
{"reaction": "C#Cc1nc(OC)cs1 + hydrogen ([H][H]) → C=Cc1nc(OC)cs1", "delta_h_kj_per_mol": -187}
{"reaction": "C#Cc1nc(OC)cs1 + chlorine (ClCl) → C#Cc1nc(OC)c(Cl)s1 + hydrogen chloride (Cl)", "delta_h_kj_per_mol": -98}
{"reaction": "C#Cc1nc(OC)cs1 + nitric acid (O[N+](=O)[O-]) → C#Cc1nc(OC)c([N+](=O)[O-])s1 + water (O)", "delta_h_kj_per_mol": -97}
{"reaction": "C#Cc1nc(S)cs1 + methane (C) → acetylene (C#C) + Cc1nc(S)cs1", "delta_h_kj_per_mol": 15}
{"reaction": "C#Cc1nc(S)cs1 + nitric acid (O[N+](=O)[O-]) → C#Cc1nc(S)c([N+](=O)[O-])s1 + water (O)", "delta_h_kj_per_mol": -104}
{"reaction": "C#Cc1nc(S)cs1 + chlorine (ClCl) → C#Cc1nc(S)c(Cl)s1 + hydrogen chloride (Cl)", "delta_h_kj_per_mol": -103}
{"reaction": "C#Cc1nc(S)cs1 + hydrogen ([H][H]) → C=Cc1nc(S)cs1", "delta_h_kj_per_mol": -189}
{"reaction": "C#Cc1nccs1 + hydrogen ([H][H]) → C=Cc1nccs1", "delta_h_kj_per_mol": -188}
{"reaction": "C#Cc1nccs1 + chlorine (ClCl) → C#Cc1nc(Cl)cs1 + hydrogen chloride (Cl)", "delta_h_kj_per_mol": -114}
{"reaction": "C#Cc1nccs1 + nitric acid (O[N+](=O)[O-]) → C#Cc1nc([N+](=O)[O-])cs1 + water (O)", "delta_h_kj_per_mol": -106}
{"reaction": "C#Cc1nccs1 + methane (C) → acetylene (C#C) + Cc1nccs1", "delta_h_kj_per_mol": 16}
{"reaction": "C#Cc1nccs1 + chlorine (ClCl) → C#Cc1ncc(Cl)s1 + hydrogen chloride (Cl)", "delta_h_kj_per_mol": -100}
{"reaction": "C#Cc1nccs1 + nitric acid (O[N+](=O)[O-]) → C#Cc1ncc([N+](=O)[O-])s1 + water (O)", "delta_h_kj_per_mol": -97}